Bond strengths of CC1CCCC(C(N)=O)O1, calculated (isolated molecules, 298.15 K, from a machine-learned potential, ±2 kJ/mol):

bond: radicals formed | bond dissociation enthalpy (kJ/mol)
N-H: CC1CCCC(C([NH])=O)O1 + [H] (hydrogen atom) | 485.2
C-H: [CH2]C1CCCC(C(N)=O)O1 + [H] (hydrogen atom) | 431.7
C-N: CC1CCCC([C]=O)O1 + [NH2] (amino radical) | 428.6
C-H: CC1[CH]CCC(C(N)=O)O1 + [H] (hydrogen atom) | 421.2
C-H: CC1CC[CH]C(C(N)=O)O1 + [H] (hydrogen atom) | 420.7
C-H: CC1C[CH]CC(C(N)=O)O1 + [H] (hydrogen atom) | 415.1
C-H: C[C]1CCCC(C(N)=O)O1 + [H] (hydrogen atom) | 400.0
C-C: [CH3] (methyl radical) + NC(=O)C1CCC[CH]O1 | 374.5
C-H: CC1CCC[C](C(N)=O)O1 + [H] (hydrogen atom) | 371.9
C-C: CC1CCC[CH]O1 + N[C]=O | 362.4